A distorted molecule, calculated positions (Å) and forces (eV/Å, ±0.009). Atoms in the order of the SMILES, hydrogens last

N#CCCN(C=O)CC(F)F

Energy above the relaxed shape: 3.450 eV

atom,x (Å),y (Å),z (Å),Fx (eV/Å),Fy (eV/Å),Fz (eV/Å)
N1,-0.983,-2.729,0.351,2.910,3.080,-4.550
C2,-0.364,-2.132,-0.523,-2.573,-3.708,5.462
C3,0.504,-1.414,-1.408,-1.623,1.576,-1.943
C4,0.358,0.161,-1.177,-0.501,-0.509,-4.110
N5,0.561,0.610,0.107,2.911,0.370,2.012
C6,1.966,0.547,0.572,-7.680,-0.356,-1.475
O7,2.685,-0.069,-0.083,4.865,-1.763,-2.525
C8,-0.445,1.369,0.798,2.410,-11.458,7.817
C9,-1.724,0.366,1.222,6.210,2.605,-1.133
F10,-2.367,1.121,2.055,-2.424,0.455,1.715
F11,-2.284,0.298,0.052,-2.877,-1.420,-1.647
H12,1.555,-1.572,-1.344,0.539,-0.911,0.423
H13,0.135,-1.689,-2.455,0.722,0.670,1.165
H14,-0.624,0.503,-1.575,0.601,-0.362,0.509
H15,1.107,0.580,-1.911,-0.501,-0.275,0.807
H16,1.910,0.705,1.568,1.026,1.402,3.624
H17,0.013,1.582,1.765,-0.053,0.535,0.051
H18,-0.564,2.107,0.300,-3.138,9.290,-5.707
H19,-1.360,-0.607,1.647,-0.825,0.779,-0.496